Conformers (computed, isolated molecules, atoms numbered as in the SMILES, hydrogens last, ±0.1 kcal/mol)

**CC/C=C(\C)c1ccncc1**

conformer: shape | ΔE (kcal/mol)
1: C1-C2-C3-C4 -122°; C3-C4-C6-C7 147° | 0.00
2: C1-C2-C3-C4 105°; C3-C4-C6-C7 148° | 0.03
3: C1-C2-C3-C4 93°; C3-C4-C6-C7 149° | 0.06

**COC(=O)/C(C)=C/C(=O)O**

1: C1-O2-C3-O4 0°; O2-C3-C5-C6 -178°; C5-C7-C8-O9 3°; C7-C8-O10-H18 -180° | 0.00
2: C1-O2-C3-O4 0°; O2-C3-C5-C6 0°; C5-C7-C8-O9 0°; C7-C8-O10-H18 -180° | 0.07
3: C1-O2-C3-O4 1°; O2-C3-C5-C6 -179°; C5-C7-C8-O9 -170°; C7-C8-O10-H18 179° | 1.53
4: C1-O2-C3-O4 0°; O2-C3-C5-C6 1°; C5-C7-C8-O9 171°; C7-C8-O10-H18 -180° | 1.79
5: C1-O2-C3-O4 0°; O2-C3-C5-C6 -2°; C5-C7-C8-O9 16°; C7-C8-O10-H18 1° | 4.83

**COC(=O)/C(C)=C\CC(=O)O**

1: C1-O2-C3-O4 0°; O2-C3-C5-C6 -25°; C5-C7-C8-C9 96°; C7-C8-C9-O10 102°; C8-C9-O11-H21 0°; hydrogen bond O11-H···O4 1.78 Å | 0.00
2: C1-O2-C3-O4 -1°; O2-C3-C5-C6 2°; C5-C7-C8-C9 68°; C7-C8-C9-O10 12°; C8-C9-O11-H21 -179° | 1.45

**COC(=O)/C(C)=C/CCl**

1: C1-O2-C3-O4 0°; O2-C3-C5-C6 179°; C5-C7-C8-Cl9 110° | 0.00
2: C1-O2-C3-O4 0°; O2-C3-C5-C6 0°; C5-C7-C8-Cl9 104° | 0.26

**COC(=O)/C(C)=C\CCl**

1: C1-O2-C3-O4 0°; O2-C3-C5-C6 19°; C5-C7-C8-Cl9 136° | 0.00
2: C1-O2-C3-O4 -2°; O2-C3-C5-C6 159°; C5-C7-C8-Cl9 -134° | 1.14

**COC(=O)/C(C)=C\F**

1: C1-O2-C3-O4 0°; O2-C3-C5-C6 180° | 0.00
2: C1-O2-C3-O4 0°; O2-C3-C5-C6 0° | 0.89